Calculated conformers (gas phase, atoms numbered as in the SMILES, hydrogens last, ±0.4 kJ/mol)

C=C[C@@H]1CCCC[C@](Br)(NO)CC1

conformer: shape, relative energy (kJ/mol)
1: C1-C2-C3-C4 139°; C7-C8-N10-O11 56°; C8-N10-O11-H27 52°, 0.0
2: C1-C2-C3-C4 -116°; C7-C8-N10-O11 57°; C8-N10-O11-H27 53°, 0.2
3: C1-C2-C3-C4 7°; C7-C8-N10-O11 171°; C8-N10-O11-H27 -53°, 4.0
4: C1-C2-C3-C4 -117°; C7-C8-N10-O11 172°; C8-N10-O11-H27 -53°, 4.9
5: C1-C2-C3-C4 9°; C7-C8-N10-O11 58°; C8-N10-O11-H27 -122°, 7.3

CN(CCNC[C@@H]1Cc2ncccc2CS1)c1nnno1

1: C1-N2-C3-C4 80°; N2-C3-C4-N5 60°; C3-C4-N5-C6 -178°; C4-N5-C6-C7 176°; N5-C6-C7-C8 65°, 0.0
2: C1-N2-C3-C4 90°; N2-C3-C4-N5 -61°; C3-C4-N5-C6 170°; C4-N5-C6-C7 58°; N5-C6-C7-C8 176°, 2.9
3: C1-N2-C3-C4 62°; N2-C3-C4-N5 59°; C3-C4-N5-C6 175°; C4-N5-C6-C7 60°; N5-C6-C7-C8 173°, 3.2
4: C1-N2-C3-C4 110°; N2-C3-C4-N5 -59°; C3-C4-N5-C6 -66°; C4-N5-C6-C7 -178°; N5-C6-C7-C8 61°, 4.0
5: C1-N2-C3-C4 95°; N2-C3-C4-N5 -59°; C3-C4-N5-C6 -179°; C4-N5-C6-C7 180°; N5-C6-C7-C8 -179°, 4.3

CN(C)c1ccc(C(F)(F)F)cc1Br

1: C1-N2-C4-C5 -19°; C6-C7-C8-F9 19°, 0.0
2: C1-N2-C4-C5 113°; C6-C7-C8-F9 93°, 15.7

NC(=O)C[C@@H](N)CS

1: H9-N1-C2-O3 0°; N1-C2-C4-C5 -36°; C2-C4-C5-N6 70°; C4-C5-N6-H14 62°; C4-C5-C7-S8 179°; hydrogen bond N1-H···N6 2.06 Å, 0.0
2: H9-N1-C2-O3 168°; N1-C2-C4-C5 49°; C2-C4-C5-N6 -69°; C4-C5-N6-H14 179°; C4-C5-C7-S8 176°; hydrogen bond N1-H···N6 2.08 Å, 2.5
3: H9-N1-C2-O3 -180°; N1-C2-C4-C5 -38°; C2-C4-C5-N6 71°; C4-C5-N6-H14 65°; C4-C5-C7-S8 178°; hydrogen bond N1-H···N6 2.06 Å, 2.6
4: H9-N1-C2-O3 -6°; N1-C2-C4-C5 -170°; C2-C4-C5-N6 63°; C4-C5-N6-H14 172°; C4-C5-C7-S8 178°, 3.3
5: H9-N1-C2-O3 -3°; N1-C2-C4-C5 179°; C2-C4-C5-N6 66°; C4-C5-N6-H14 -65°; C4-C5-C7-S8 65°; hydrogen bond N6-H···O3 2.25 Å, 5.2

CCc1[nH]cc(C(C)(C)CCB(O)O)c1C(=O)Nc1cnno1

1: C1-C2-C3-N4 75°; C5-C6-C7-C8 -117°; C6-C7-C10-C11 -53°; C7-C10-C11-B12 155°; C10-C11-B12-O13 131°; hydrogen bond O14-H···O17 1.94 Å, 0.0
2: C1-C2-C3-N4 90°; C5-C6-C7-C8 12°; C6-C7-C10-C11 -57°; C7-C10-C11-B12 167°; C10-C11-B12-O13 103°; hydrogen bond O14-H···O17 1.94 Å, 4.8
3: C1-C2-C3-N4 -42°; C5-C6-C7-C8 111°; C6-C7-C10-C11 -178°; C7-C10-C11-B12 -176°; C10-C11-B12-O13 6°, 12.7
4: C1-C2-C3-N4 67°; C5-C6-C7-C8 158°; C6-C7-C10-C11 -54°; C7-C10-C11-B12 81°; C10-C11-B12-O13 -130°; hydrogen bond O13-H···O17 1.93 Å, 14.7
5: C1-C2-C3-N4 -101°; C5-C6-C7-C8 101°; C6-C7-C10-C11 -68°; C7-C10-C11-B12 172°; C10-C11-B12-O13 1°, 27.0

O=[N+]([O-])c1ccc(/C(Cc2cccs2)=N/O)cc1

1: O1-N2-C4-C5 1°; C6-C7-C8-C9 161°; C7-C8-C9-C10 85°; C8-C9-C10-C11 33°; C8-N15-O16-H26 -179°, 0.0
2: O1-N2-C4-C5 179°; C6-C7-C8-C9 -18°; C7-C8-C9-C10 83°; C8-C9-C10-C11 29°; C8-N15-O16-H26 -179°, 0.0